**Reaction energies (computed, gas phase, 298.15 K, from a machine-learned potential, ±0.8 kcal/mol)**

| reaction | type | reaction enthalpy (kcal/mol) | ΔG (kcal/mol) | log10 K |
| --- | --- | --- | --- | --- |
| CN=C(C[Si](C)(C)C)C(=O)OC + C -> CC[Si](C)(C)C + CN=CC(=O)OC | exchange of groups with methane | 9.9 | 6.2 | -4.6 |
| CN=C(C[Si](C)(C)C)C(=O)OC + C -> CN=C(C)C(=O)OC + C[Si](C)(C)C | exchange of groups with methane | 3.7 | 1.3 | -0.9 |
| CN=C(C[Si](C)(C)C)C(=O)OC + ClCl -> CN=C(C(=O)OC)C(Cl)[Si](C)(C)C + Cl | chlorination of a saturated carbon | -25.7 | -25.7 | 18.8 |
| CN=C(C[Si](C)(C)C)C(=O)OC + O -> CN=C(C[Si](C)(C)C)C(=O)O + CO | hydrolysis of the C(=O)-O bond | -0.3 | -1.5 | 1.1 |
| CN=C(C[Si](C)(C)C)C(=O)OC + ClCl -> COC(=O)C(C[Si](C)(C)C)=NCCl + Cl | chlorination of a saturated carbon | -27.9 | -27.4 | 20.1 |
| CN=C(C[Si](C)(C)C)C(=O)OC + [H][H] -> CNC(C[Si](C)(C)C)C(=O)OC | hydrogenation of the C=N bond | -21.2 | -12.6 | 9.2 |
| CN=C(Cc1ccc(C#N)cc1)C1CC1 + [H][H] -> CNC(Cc1ccc(C#N)cc1)C1CC1 | hydrogenation of the C=N bond | -20.5 | -11.1 | 8.1 |
| CN=C(Cc1ccc(C#N)cc1)C1CC1 + ClCl -> CN=C(Cc1ccc(C#N)cc1Cl)C1CC1 + Cl | chlorination of the aromatic ring | -28.5 | -27.1 | 19.9 |
| CN=C(Cc1ccc(C#N)cc1)C1CC1 + [H][H] -> CCCC(Cc1ccc(C#N)cc1)=NC | opening of the three-membered ring with hydrogen | -35.6 | -27.8 | 20.4 |
| CN=C(Cc1ccc(C#N)cc1)C1CC1 + [H][H] -> CN=C(Cc1ccc(C#N)cc1)C(C)C | opening of the three-membered ring with hydrogen | -35.8 | -27.7 | 20.3 |
| CN=C(Cc1ccc(C#N)cc1)C1CC1 + O -> CN=C(Cc1ccc(C(N)=O)cc1)C1CC1 | addition of water to the C≡N bond | -17.0 | -5.0 | 3.6 |
| CN=C(Cc1ccc(C#N)cc1)C1CC1 + ClCl -> CN=C(Cc1ccc(C#N)cc1)C1CC1Cl + Cl | chlorination of a saturated carbon | -28.5 | -27.7 | 20.3 |
| CN=C(Cc1ccc(C#N)cc1)C1CC1 + C -> CN=C(C)C1CC1 + Cc1ccc(C#N)cc1 | exchange of groups with methane | 2.1 | -1.6 | 1.2 |
| CN=C(Cc1ccc(C#N)cc1)C1CC1 + C -> C#N + CN=C(Cc1ccc(C)cc1)C1CC1 | exchange of groups with methane | 9.2 | 8.1 | -5.9 |